Computed bonds broken and formed (isolated molecules, 298.15 K, bond dissociation enthalpies in kcal/mol, from a machine-learned potential, ±0.6 kcal/mol)

O=COCCCc1ccccc1 + Cl → O=COCl + CCCc1ccccc1: ΔH 44.8 kcal/mol
  broken: O-C in O=COCCCc1ccccc1 92.8, Cl-H in Cl 103.0
  formed: O-Cl in O=COCl 49.5, C-H in CCCc1ccccc1 101.5

CN(C)c1ccc([Si](C)(C)C)cc1 + O → C[Si](C)(C)c1ccc(O)cc1 + CNC: ΔH 7.9 kcal/mol
  broken: C-N in CN(C)c1ccc([Si](C)(C)C)cc1 94.7, O-H in O 118.6
  formed: C-O in C[Si](C)(C)c1ccc(O)cc1 111.6, N-H in CNC 93.8